**Enthalpies of isomers, calculated (gas phase, 298.15 K)**

**C18H20N2 (±4 kJ/mol)**

isomer: ΔH relative to the lowest isomer listed (kJ/mol)
- C(=N/c1ccnc2ccccc12)/[C@H]1C[C@@H]2CCC[C@@H]2C1: 0.0
- NCc1cc[nH]c1C#C[C@H]1CCCc2ccccc2C1: 129.7

**C14H19BO3S (±1.2 kJ/mol)**

- O=Cc1ccccc1[C@H](CB(O)O)[C@H]1CCCSC1: 0.0
- O=Cc1ccccc1[C@H](CB(O)O)[C@@H]1CCCSC1: 0.6

**C5H7BN2O2 (±1.9 kJ/mol)**

- Cc1nccnc1B(O)O: 83.6
- N#CC/C=C/C=N/B(O)O: 103.2
- Nc1ncccc1B(O)O: 0.0

**C7H14BNO2S (±2 kJ/mol)**

- C=C[C@H](S/C=C\B(O)O)N(C)C: 172.9
- OB(O)[C@H]1CC[C@H]2SCC[C@H]2N1: 0.0

**C9H14N2O (±2 kJ/mol)**

- CC(C)(C)[C@H](O)c1ncccn1: 58.2
- CN(C)c1cncc(CCO)c1: 133.0
- CC(C)(C)c1cc[nH]c1C(N)=O: 0.0
- CNCOc1ccccc1CN: 124.9

**C11H18O2Si (±3 kJ/mol)**

- C[Si](C)(C)[C@H](O)COc1ccccc1: 67.5
- C[Si](C)(C)c1ccc(O)c(CCO)c1: 0.0
- C[Si](C)(C)C[C@H](O)Oc1ccccc1: 16.9
- COC(=O)/C=C/C=C/C=C/[Si](C)(C)C: 112.8
- C#CCCC(=O)O[C@H](C=C)[Si](C)(C)C: 217.0

**C9H12N2O3Si (±3 kJ/mol)**

- CC(=O)NC[SiH2]c1ccc([N+](=O)[O-])cc1: 0.0
- O=C(C[SiH3])NCc1ccc([N+](=O)[O-])cc1: 21.8
- O=CN(C[SiH3])Cc1ccc([N+](=O)[O-])cc1: 78.3

**C7H11NO3 (±0.9 kJ/mol)**

- CC(=O)NC/C=C/CC(=O)O: 6.4
- CC(=O)NC/C=C\CC(=O)O: 0.0